Reaction enthalpies from bond strengths, calculated (gas phase, 298.15 K, bond dissociation enthalpies in kcal/mol, ±0.5 kcal/mol)

ClCC1C=CCCC1 + N -> NC(Cl)C1C=CCCC1 + [H][H]: ΔH 11.2 kcal/mol
  broken: C-H in ClCC1C=CCCC1 97.8, N-H in N 107.2
  formed: C-N in NC(Cl)C1C=CCCC1 89.7, H-H in [H][H] 104.1

FC1CC=CCC1 + Br -> FC1CC=CCC1Br + [H][H]: ΔH 12.4 kcal/mol
  broken: C-H in FC1CC=CCC1 100.2, Br-H in Br 87.2
  formed: C-Br in FC1CC=CCC1Br 70.9, H-H in [H][H] 104.1